## Vibrations of C=C/C=C\C=N\CCO, C7H11NO (calculated, isolated molecules, harmonic)

Harmonic vibrations (cm^-1): 32, 84, 109, 131, 139, 188, 284, 305, 377, 415, 467, 492, 552, 662, 679, 830, 884, 908, 931, 935, 970, 991, 1028, 1075, 1079, 1109, 1127, 1204, 1229, 1258, 1268, 1321, 1364, 1380, 1383, 1418, 1442, 1477, 1483, 1518, 1622, 1679, 1691, 2988, 3008, 3043, 3074, 3104, 3150, 3157, 3184, 3192, 3247, 3790
Zero-point energy: 106.4 kcal/mol
Entropy at 298.15 K (vibrations below 60 cm^-1 counted as 60): 413.2 J/(mol K)
Rotational constants (GHz): 6.142, 0.509, 0.484